Conformers of CS/C=C/[C@H](C=O)C(C)=O (computed, isolated molecules, atoms numbered as in the SMILES, hydrogens last, machine-learned potential, ±0.004 eV)

conformer: shape | energy above the lowest (eV)
- 1: C1-S2-C3-C4 -148°; C3-C4-C5-C6 -117°; C4-C5-C6-O7 115°; C4-C5-C8-C9 -106° | 0.000
- 2: C1-S2-C3-C4 -174°; C3-C4-C5-C6 82°; C4-C5-C6-O7 112°; C4-C5-C8-C9 -95° | 0.001
- 3: C1-S2-C3-C4 -150°; C3-C4-C5-C6 -141°; C4-C5-C6-O7 -13°; C4-C5-C8-C9 31° | 0.010
- 4: C1-S2-C3-C4 150°; C3-C4-C5-C6 -95°; C4-C5-C6-O7 -124°; C4-C5-C8-C9 -162° | 0.019